**Bond strengths of CSc1cccnc1-c1ccc([N+](=O)[O-])cc1 (computed, isolated molecules, 298.15 K, ±3 kJ/mol)**

bond  radicals formed                              bond dissociation enthalpy (kJ/mol)
C-H   CSc1cccnc1-c1c[c]c([N+](=O)[O-])cc1 + [H]    483
C-H   CSc1c[c]cnc1-c1ccc([N+](=O)[O-])cc1 + [H]    474
C-C   CSc1[c]nccc1 + O=[N+]([O-])c1cc[c]cc1        469
C-H   CSc1[c]ccnc1-c1ccc([N+](=O)[O-])cc1 + [H]    465
C-H   CSc1cccnc1-c1[c]cc([N+](=O)[O-])cc1 + [H]    462
C-H   CSc1cc[c]nc1-c1ccc([N+](=O)[O-])cc1 + [H]    453
C-H   [CH2]Sc1cccnc1-c1ccc([N+](=O)[O-])cc1 + [H]  395
C-S   C[S] + O=[N+]([O-])c1ccc(-c2[c]cccn2)cc1     347
C-N   CSc1cccnc1-c1cc[c]cc1 + O=[N+][O-]           311
C-S   [CH3] + O=[N+]([O-])c1ccc(-c2ncccc2[S])cc1   287